Effects of one substituent, computed (isolated molecules, 298.15 K, ±0.02 eV)

Bond dissociation enthalpy:

substituent	molecule	product	bond dissociation enthalpy (eV)
cyclopropyl	CC(C)(C)c1cccc(C2CC2)n1	CC(C)(C)c1[c]ccc(C2CC2)n1 + [H]	4.826
H	CC(C)(C)c1ccccn1	CC(C)(C)c1[c]cccn1 + [H]	4.842
methoxycarbonyl	COC(=O)c1cccc(C(C)(C)C)n1	COC(=O)c1cc[c]c(C(C)(C)C)n1 + [H]	4.857
isopropyl	CC(C)c1cccc(C(C)(C)C)n1	CC(C)c1cc[c]c(C(C)(C)C)n1 + [H]	4.857
ethyl	CCc1cccc(C(C)(C)C)n1	CCc1cc[c]c(C(C)(C)C)n1 + [H]	4.858
benzyl	CC(C)(C)c1cccc(Cc2ccccc2)n1	CC(C)(C)c1[c]ccc(Cc2ccccc2)n1 + [H]	4.859
tert-butyl	CC(C)(C)c1cccc(C(C)(C)C)n1	CC(C)(C)c1[c]ccc(C(C)(C)C)n1 + [H]	4.859
acetyl	CC(=O)c1cccc(C(C)(C)C)n1	CC(=O)c1cc[c]c(C(C)(C)C)n1 + [H]	4.859
aminomethyl	CC(C)(C)c1cccc(CN)n1	CC(C)(C)c1[c]ccc(CN)n1 + [H]	4.861
formyl	CC(C)(C)c1cccc(C=O)n1	CC(C)(C)c1[c]ccc(C=O)n1 + [H]	4.862
ethynyl	C#Cc1cccc(C(C)(C)C)n1	C#Cc1cc[c]c(C(C)(C)C)n1 + [H]	4.862
vinyl	C=Cc1cccc(C(C)(C)C)n1	C=Cc1cc[c]c(C(C)(C)C)n1 + [H]	4.862
phenyl	CC(C)(C)c1cccc(-c2ccccc2)n1	CC(C)(C)c1[c]ccc(-c2ccccc2)n1 + [H]	4.864
dimethylamino	CN(C)c1cccc(C(C)(C)C)n1	CN(C)c1cc[c]c(C(C)(C)C)n1 + [H]	4.868
carbamoyl	CC(C)(C)c1cccc(C(N)=O)n1	CC(C)(C)c1[c]ccc(C(N)=O)n1 + [H]	4.869
trifluoromethyl	CC(C)(C)c1cccc(C(F)(F)F)n1	CC(C)(C)c1[c]ccc(C(F)(F)F)n1 + [H]	4.871
cyano	CC(C)(C)c1cccc(C#N)n1	CC(C)(C)c1[c]ccc(C#N)n1 + [H]	4.874
methylsulfonyl	CC(C)(C)c1cccc(S(C)(=O)=O)n1	CC(C)(C)c1[c]ccc(S(C)(=O)=O)n1 + [H]	4.875
hydroxymethyl	CC(C)(C)c1cccc(CO)n1	CC(C)(C)c1[c]ccc(CO)n1 + [H]	4.884
carboxy	CC(C)(C)c1cccc(C(=O)O)n1	CC(C)(C)c1[c]ccc(C(=O)O)n1 + [H]	4.885
methylthio	CSc1cccc(C(C)(C)C)n1	CSc1cc[c]c(C(C)(C)C)n1 + [H]	4.886
mercapto	CC(C)(C)c1cccc(S)n1	CC(C)(C)c1[c]ccc(S)n1 + [H]	4.888
bromo	CC(C)(C)c1cccc(Br)n1	CC(C)(C)c1[c]ccc(Br)n1 + [H]	4.889
chloro	CC(C)(C)c1cccc(Cl)n1	CC(C)(C)c1[c]ccc(Cl)n1 + [H]	4.895
acetamido	CC(=O)Nc1cccc(C(C)(C)C)n1	CC(=O)Nc1cc[c]c(C(C)(C)C)n1 + [H]	4.897
acetoxy	CC(=O)Oc1cccc(C(C)(C)C)n1	CC(=O)Oc1cc[c]c(C(C)(C)C)n1 + [H]	4.897
nitro	CC(C)(C)c1cccc([N+](=O)[O-])n1	CC(C)(C)c1[c]ccc([N+](=O)[O-])n1 + [H]	4.897
amino	CC(C)(C)c1cccc(N)n1	CC(C)(C)c1[c]ccc(N)n1 + [H]	4.906
methoxy	COc1cccc(C(C)(C)C)n1	COc1cc[c]c(C(C)(C)C)n1 + [H]	4.912
fluoro	CC(C)(C)c1cccc(F)n1	CC(C)(C)c1[c]ccc(F)n1 + [H]	4.917
hydroxy	CC(C)(C)c1cccc(O)n1	CC(C)(C)c1[c]ccc(O)n1 + [H]	4.918

substituent	molecule	product	bond dissociation enthalpy (eV)
carbamoyl	NC(=O)COC(=O)c1ccccc1	NC(=O)COC(=O)c1[c]cccc1 + [H]	4.892
aminomethyl	NCCOC(=O)c1ccccc1	NCCOC(=O)c1[c]cccc1 + [H]	4.915
isopropyl	CC(C)COC(=O)c1ccccc1	CC(C)COC(=O)c1[c]cccc1 + [H]	4.922
tert-butyl	CC(C)(C)COC(=O)c1ccccc1	CC(C)(C)COC(=O)c1[c]cccc1 + [H]	4.923
vinyl	C=CCOC(=O)c1ccccc1	C=CCOC(=O)c1[c]cccc1 + [H]	4.924
hydroxymethyl	O=C(OCCO)c1ccccc1	O=C(OCCO)c1[c]cccc1 + [H]	4.925
amino	NCOC(=O)c1ccccc1	NCOC(=O)c1[c]cccc1 + [H]	4.925
ethyl	CCCOC(=O)c1ccccc1	CCCOC(=O)c1[c]cccc1 + [H]	4.926
phenyl	O=C(OCc1ccccc1)c1ccccc1	O=C(OCc1ccccc1)c1[c]cccc1 + [H]	4.927
methyl	CCOC(=O)c1ccccc1	CCOC(=O)c1[c]cccc1 + [H]	4.928
cyclopropyl	O=C(OCC1CC1)c1ccccc1	O=C(OCC1CC1)c1[c]cccc1 + [H]	4.928
dimethylamino	CN(C)COC(=O)c1ccccc1	CN(C)COC(=O)c1[c]cccc1 + [H]	4.928
acetyl	CC(=O)COC(=O)c1ccccc1	CC(=O)COC(=O)c1[c]cccc1 + [H]	4.928
formyl	O=CCOC(=O)c1ccccc1	O=CCOC(=O)c1[c]cccc1 + [H]	4.930
benzyl	O=C(OCCc1ccccc1)c1ccccc1	O=C(OCCc1ccccc1)c1[c]cccc1 + [H]	4.932
methoxycarbonyl	COC(=O)COC(=O)c1ccccc1	COC(=O)COC(=O)c1[c]cccc1 + [H]	4.933
carboxy	O=C(O)COC(=O)c1ccccc1	O=C(O)COC(=O)c1[c]cccc1 + [H]	4.933
methylthio	CSCOC(=O)c1ccccc1	CSCOC(=O)c1[c]cccc1 + [H]	4.933
mercapto	O=C(OCS)c1ccccc1	O=C(OCS)c1[c]cccc1 + [H]	4.933
fluoro	O=C(OCF)c1ccccc1	O=C(OCF)c1[c]cccc1 + [H]	4.934
nitro	O=C(OC[N+](=O)[O-])c1ccccc1	O=C(OC[N+](=O)[O-])c1[c]cccc1 + [H]	4.935
methoxy	COCOC(=O)c1ccccc1	COCOC(=O)c1[c]cccc1 + [H]	4.936
ethynyl	C#CCOC(=O)c1ccccc1	C#CCOC(=O)c1[c]cccc1 + [H]	4.940
chloro	O=C(OCCl)c1ccccc1	O=C(OCCl)c1[c]cccc1 + [H]	4.943
trifluoromethyl	O=C(OCC(F)(F)F)c1ccccc1	O=C(OCC(F)(F)F)c1[c]cccc1 + [H]	4.943
cyano	N#CCOC(=O)c1ccccc1	N#CCOC(=O)c1[c]cccc1 + [H]	4.944
acetamido	CC(=O)NCOC(=O)c1ccccc1	CC(=O)NCOC(=O)c1[c]cccc1 + [H]	4.944
methylsulfonyl	CS(=O)(=O)COC(=O)c1ccccc1	CS(=O)(=O)COC(=O)c1[c]cccc1 + [H]	4.951
hydroxy	O=C(OCO)c1ccccc1	O=C(OCO)c1[c]cccc1 + [H]	4.978
acetoxy	CC(=O)OCOC(=O)c1ccccc1	CC(=O)OCOC(=O)c1[c]cccc1 + [H]	4.978
bromo	O=C(OCBr)c1ccccc1	O=C(OCBr)c1[c]cccc1 + [H]	4.983

Deprotonation enthalpy:

substituent	molecule	product	deprotonation enthalpy (eV)
4-chlorophenyl	CP(C)CNC(=O)C(N)c1ccc(Cl)cc1	CP(C)CNC(=O)[C-](N)c1ccc(Cl)cc1	15.217
trifluoromethyl	CP(C)CNC(=O)C(N)C(F)(F)F	CP(C)CNC(=O)[C-](N)C(F)(F)F	15.386
4-methylphenyl	Cc1ccc(C(N)C(=O)NCP(C)C)cc1	Cc1ccc([C-](N)C(=O)NCP(C)C)cc1	15.673
methoxymethyl	COCC(N)C(=O)NCP(C)C	COC[C-](N)C(=O)NCP(C)C	16.007
aminomethyl	CP(C)CNC(=O)C(N)CN	CP(C)CNC(=O)[C-](N)CN	16.151
H	CP(C)CNC(=O)CN	CP(C)CNC(=O)[CH-]N	16.218